## Electron affinities of radicals, calculated (gas phase, 298.15 K, machine-learned potential, ±0.5 kcal/mol)

radical	anion	electron affinity (kcal/mol)
C=CCC(=N[O])C(C)C	C=CCC(=N[O-])C(C)C	37.4